# Deprotonation enthalpies (computed, gas phase, 298.15 K, machine-learned potential, ±3 kJ/mol)

## O=C(O)CC(O)=CC(=O)CCCO

ion formed	atom	deprotonation enthalpy (kJ/mol)
O=C(O)CC([O-])=CC(=O)CCCO	O	1337
O=C(O)[CH-]C(O)=CC(=O)CCCO	C	1338
O=C([O-])CC(O)=CC(=O)CCCO	O	1356
O=C(O)CC(O)=CC(=O)CCC[O-]	O	1502

## O=C(O)CC(O)=CC(=O)COc1ccccc1

ion formed	atom	deprotonation enthalpy (kJ/mol)
O=C(O)[CH-]C(O)=CC(=O)COc1ccccc1	C	1351
O=C(O)CC([O-])=CC(=O)COc1ccccc1	O	1355